Computed conformers (isolated molecules, atoms numbered as in the SMILES, hydrogens last, ±0.004 eV):

C(=C\c1cccc2ccccc12)/c1cscn1

conformer: shape | relative energy (eV)
- 1: C1-C2-C3-C4 -36°; C2-C1-C13-C14 179° | 0.000
- 2: C1-C2-C3-C4 37°; C2-C1-C13-C14 15° | 0.072
- 3: C1-C2-C3-C4 141°; C2-C1-C13-C14 -8° | 0.133

C(=C\c1cccc2cnncc12)/c1cccc2ccccc12

- 1: C1-C2-C3-C4 -34°; C2-C1-C13-C14 36° | 0.000
- 2: C1-C2-C3-C4 140°; C2-C1-C13-C14 -38° | 0.027
- 3: C1-C2-C3-C4 138°; C2-C1-C13-C14 32° | 0.029
- 4: C1-C2-C3-C4 -36°; C2-C1-C13-C14 98° | 0.108